# Bonds broken and formed (computed, gas phase, 298.15 K, bond dissociation enthalpies in kcal/mol, from a machine-learned potential, ±0.5 kcal/mol)

CC(CCC1CC1)C(F)(F)F + hydrogen chloride (Cl) -> CC(Cl)CCC1CC1 + fluoroform (FC(F)F); broken C-C in CC(CCC1CC1)C(F)(F)F 99.9, Cl-H in hydrogen chloride (Cl) 103.0; formed C-Cl in CC(Cl)CCC1CC1 86.1, C-H in fluoroform (FC(F)F) 106.6; ΔH 202.9 - 192.7 = 10.2 kcal/mol